## Isomers, calculated (isolated molecules, 298.15 K)

### C10H11ClO2 (±0.02 eV)

isomer	enthalpy above the lowest of these (eV)
O[C@H](/C=C\Oc1ccccc1)CCl	0.129
COc1ccc(/C=C/[C@H](O)Cl)cc1	0.065
CO[C@H](O)/C=C/c1ccc(Cl)cc1	0.000

### C9H16O4S (±0.03 eV)

isomer	enthalpy above the lowest of these (eV)
CS(=O)(=O)[C@H](CO)[C@@]12CCO[C@@H]1CC2	2.087
CCS(=O)(=O)[C@]1(C=O)CCC[C@H]1OC	1.628
CS(=O)(=O)[C@H]1OCO[C@H]2CCCC[C@H]12	1.201
CCOC(=O)[C@@H]1[C@@H](C)C[C@H]1S(C)(=O)=O	1.086
CC(C)(C)[C@H]1C[C@H](S(C)(=O)=O)OC1=O	0.402
CC(C)(C)[C@H]1C[C@H](S(C)(=O)=O)C(=O)O1	0.306
COC(=O)C[C@H](CCSC)OC(C)=O	0.123
CS[C@H](CCOC(C)=O)COC(C)=O	0.059
CSCC[C@H](COC(C)=O)OC(C)=O	0.000

### C8H9F6NO4 (±0.013 eV)

isomer	enthalpy above the lowest of these (eV)
NC(=O)[C@]1(C(F)(F)F)C[C@H](OC(F)(F)F)OC[C@H]1O	0.085
NC(=O)[C@]1(C(F)(F)F)C[C@@H](OC(F)(F)F)OC[C@H]1O	0.025
NC(=O)[C@]1(C(F)(F)F)C[C@H](OC(F)(F)F)OC[C@@H]1O	0.001
NC(=O)[C@]1(C(F)(F)F)C[C@@H](OC(F)(F)F)OC[C@@H]1O	0.000

### C13H17NO2 (±0.011 eV)

isomer	enthalpy above the lowest of these (eV)
CC(=O)Oc1cccc(/C=C\CN(C)C)c1	0.005
CC(=O)Oc1cccc(/C=C/CN(C)C)c1	0.000

### C14H17Cl (±0.011 eV)

isomer	enthalpy above the lowest of these (eV)
C=C[C@H](C)C[C@H](C=C)c1ccc(Cl)cc1	0.028
C=C[C@H](C)C[C@@H](C=C)c1ccc(Cl)cc1	0.000

### C6H9F (±0.007 eV)

isomer	enthalpy above the lowest of these (eV)
F/C=C/C1CCC1	0.008
F/C=C\C1CCC1	0.000

### C14H14O (±0.011 eV)

isomer	enthalpy above the lowest of these (eV)
C#CC[C@H](C=C)O/C=C/c1ccccc1	0.026
C#CC[C@H](C=C)O/C=C\c1ccccc1	0.000

### C14H20Si (±0.011 eV)

isomer	enthalpy above the lowest of these (eV)
C[Si](C)(C)/C=C\c1cccc(C2CC2)c1	0.100
C[Si](C)(C)/C=C/c1cccc(C2CC2)c1	0.000